Calculated conformers (gas phase, atoms numbered as in the SMILES, hydrogens last, from a machine-learned potential, ±0.4 kJ/mol)

CC(C)(n1cc(C=O)cn1)[C@](F)(S)C(=O)O:

conformer: shape, energy above the lowest (kJ/mol)
1: C1-C2-N4-C5 -123°; C5-C6-C7-O8 1°; C1-C2-C11-F12 -151°; C2-C11-S13-H26 -145°; C2-C11-C14-O15 126°; hydrogen bond O16-H···N10 1.65 Å, 0.00
2: C1-C2-N4-C5 25°; C5-C6-C7-O8 -179°; C1-C2-C11-F12 -68°; C2-C11-S13-H26 43°; C2-C11-C14-O15 -105°, 2.10
3: C1-C2-N4-C5 -37°; C5-C6-C7-O8 179°; C1-C2-C11-F12 51°; C2-C11-S13-H26 -179°; C2-C11-C14-O15 -107°, 3.90
4: C1-C2-N4-C5 -132°; C5-C6-C7-O8 -1°; C1-C2-C11-F12 69°; C2-C11-S13-H26 -46°; C2-C11-C14-O15 -103°, 5.28
5: C1-C2-N4-C5 -18°; C5-C6-C7-O8 -180°; C1-C2-C11-F12 -165°; C2-C11-S13-H26 68°; C2-C11-C14-O15 88°, 5.42

CC(C)C#C[C@]1(Cc2cnn[nH]2)CC[C@H](CN)[C@H]2CCC[C@@H]21:

1: C5-C6-C7-C8 -66°; C6-C7-C8-C9 -124°; C14-C15-C16-N17 61°; C15-C16-N17-H41 170°; C5 on C6 axial; C7 on C6 equatorial; C16 on C15 equatorial; C19 on C18 equatorial; C21 on C22 equatorial, 0.00
2: C5-C6-C7-C8 -65°; C6-C7-C8-C9 -124°; C14-C15-C16-N17 61°; C15-C16-N17-H41 170°; C5 on C6 axial; C7 on C6 equatorial; C16 on C15 equatorial; C19 on C18 equatorial; C21 on C22 equatorial, 0.05
3: C5-C6-C7-C8 -66°; C6-C7-C8-C9 -123°; C14-C15-C16-N17 -65°; C15-C16-N17-H41 -60°; C5 on C6 axial; C7 on C6 equatorial; C16 on C15 equatorial; C19 on C18 equatorial; C21 on C22 equatorial, 0.59
4: C5-C6-C7-C8 61°; C6-C7-C8-C9 127°; C14-C15-C16-N17 61°; C15-C16-N17-H41 -174°; C5 on C6 axial; C7 on C6 equatorial; C16 on C15 equatorial; C19 on C18 equatorial; C21 on C22 equatorial, 1.79
5: C5-C6-C7-C8 61°; C6-C7-C8-C9 128°; C14-C15-C16-N17 166°; C15-C16-N17-H41 -65°; C5 on C6 axial; C7 on C6 equatorial; C16 on C15 equatorial; C19 on C18 equatorial; C21 on C22 equatorial, 6.39

CC(C)C#C[C@]1(Cc2cnn[nH]2)CC[C@H](CN)[C@@H]2CCC[C@@H]21:

1: C5-C6-C7-C8 -64°; C6-C7-C8-C9 -121°; C14-C15-C16-N17 175°; C15-C16-N17-H41 -171°; C5 on C6 axial; C7 on C6 equatorial; C16 on C15 equatorial; C19 on C18 axial; C21 on C22 equatorial, 0.00
2: C5-C6-C7-C8 -64°; C6-C7-C8-C9 -122°; C14-C15-C16-N17 65°; C15-C16-N17-H41 -173°; C5 on C6 axial; C7 on C6 equatorial; C16 on C15 equatorial; C19 on C18 axial; C21 on C22 equatorial, 0.69
3: C5-C6-C7-C8 -62°; C6-C7-C8-C9 -117°; C14-C15-C16-N17 65°; C15-C16-N17-H41 -73°; C5 on C6 axial; C7 on C6 equatorial; C16 on C15 equatorial; C19 on C18 axial; C21 on C22 equatorial, 1.01
4: C5-C6-C7-C8 -64°; C6-C7-C8-C9 -123°; C14-C15-C16-N17 177°; C15-C16-N17-H41 -57°; C5 on C6 axial; C7 on C6 equatorial; C16 on C15 equatorial; C19 on C18 axial; C21 on C22 equatorial, 1.18
5: C5-C6-C7-C8 -63°; C6-C7-C8-C9 -121°; C14-C15-C16-N17 65°; C15-C16-N17-H41 55°; C5 on C6 axial; C7 on C6 equatorial; C16 on C15 equatorial; C19 on C18 axial; C21 on C22 equatorial, 1.60

CC(C)C#C[C@H]1C[C@@]1(C)C(=O)c1ccc(/C=N/O)cc1:

1: C7-C8-C10-O11 -33°; C8-C10-C12-C13 169°; C14-C15-C16-N17 179°; C16-N17-O18-H37 180°, 0.00
2: C7-C8-C10-O11 -30°; C8-C10-C12-C13 -17°; C14-C15-C16-N17 -1°; C16-N17-O18-H37 180°, 0.15
3: C7-C8-C10-O11 -32°; C8-C10-C12-C13 168°; C14-C15-C16-N17 0°; C16-N17-O18-H37 180°, 0.15
4: C7-C8-C10-O11 -33°; C8-C10-C12-C13 -13°; C14-C15-C16-N17 -179°; C16-N17-O18-H37 -180°, 0.92

CC(C)C#C[C@H]1C[C@@]1(C)C(=O)c1ccc(/C=N\O)cc1:

1: C7-C8-C10-O11 -31°; C8-C10-C12-C13 -16°; C14-C15-C16-N17 1°; C16-N17-O18-H37 180°, 0.00
2: C7-C8-C10-O11 -32°; C8-C10-C12-C13 167°; C14-C15-C16-N17 3°; C16-N17-O18-H37 180°, 0.26
3: C7-C8-C10-O11 -31°; C8-C10-C12-C13 166°; C14-C15-C16-N17 -2°; C16-N17-O18-H37 -180°, 0.27
4: C7-C8-C10-O11 -31°; C8-C10-C12-C13 167°; C14-C15-C16-N17 -1°; C16-N17-O18-H37 -180°, 0.37
5: C7-C8-C10-O11 -32°; C8-C10-C12-C13 168°; C14-C15-C16-N17 1°; C16-N17-O18-H37 180°, 1.03

CC(C)C#C[C@H]1CSC[C@H]2NCCCC[C@H]12:

1: C5 on C6 equatorial; N11 on C10 equatorial; C15 on C16 equatorial, 0.00
2: differs in other angles, 19.11
3: differs in other angles, 23.02
4: differs in other angles, 23.52
5: differs in other angles, 28.24